## Effects of one substituent (calculated, gas phase, 298.15 K, ±0.5 kcal/mol)

### Bond dissociation enthalpy

substituent	molecule	product	bond dissociation enthalpy (kcal/mol)
dimethylamino	CC(=O)OCC(O)CN(C)C	CC(=O)OCC([O])CN(C)C + [H]	105.7
amino	CC(=O)OCC(O)CN	CC(=O)OCC([O])CN + [H]	106.1
tert-butyl	CC(=O)OCC(O)CC(C)(C)C	CC(=O)OCC([O])CC(C)(C)C + [H]	106.9
methylthio	CSCC(O)COC(C)=O	CSCC([O])COC(C)=O + [H]	107.2
acetoxy	CC(=O)OCC(O)COC(C)=O	CC(=O)OCC([O])COC(C)=O + [H]	107.3
cyclopropyl	CC(=O)OCC(O)CC1CC1	CC(=O)OCC([O])CC1CC1 + [H]	107.3
methoxy	COCC(O)COC(C)=O	COCC([O])COC(C)=O + [H]	107.4
isopropyl	CC(=O)OCC(O)CC(C)C	CC(=O)OCC([O])CC(C)C + [H]	107.5
methyl	CCC(O)COC(C)=O	CCC([O])COC(C)=O + [H]	107.6
phenyl	CC(=O)OCC(O)Cc1ccccc1	CC(=O)OCC([O])Cc1ccccc1 + [H]	107.6
ethyl	CCCC(O)COC(C)=O	CCCC([O])COC(C)=O + [H]	107.6
vinyl	C=CCC(O)COC(C)=O	C=CCC([O])COC(C)=O + [H]	107.8
acetamido	CC(=O)NCC(O)COC(C)=O	CC(=O)NCC([O])COC(C)=O + [H]	107.8
benzyl	CC(=O)OCC(O)CCc1ccccc1	CC(=O)OCC([O])CCc1ccccc1 + [H]	107.9
aminomethyl	CC(=O)OCC(O)CCN	CC(=O)OCC([O])CCN + [H]	107.9
formyl	CC(=O)OCC(O)CC=O	CC(=O)OCC([O])CC=O + [H]	108.0
acetyl	CC(=O)CC(O)COC(C)=O	CC(=O)CC([O])COC(C)=O + [H]	108.0
H	CC(=O)OCC(C)O	CC(=O)OCC(C)[O] + [H]	108.1
methoxycarbonyl	COC(=O)CC(O)COC(C)=O	COC(=O)CC([O])COC(C)=O + [H]	108.3
hydroxymethyl	CC(=O)OCC(O)CCO	CC(=O)OCC([O])CCO + [H]	108.6
trifluoromethyl	CC(=O)OCC(O)CC(F)(F)F	CC(=O)OCC([O])CC(F)(F)F + [H]	108.9
carboxy	CC(=O)OCC(O)CC(=O)O	CC(=O)OCC([O])CC(=O)O + [H]	109.0
mercapto	CC(=O)OCC(O)CS	CC(=O)OCC([O])CS + [H]	109.0
ethynyl	C#CCC(O)COC(C)=O	C#CCC([O])COC(C)=O + [H]	109.1
cyano	CC(=O)OCC(O)CC#N	CC(=O)OCC([O])CC#N + [H]	109.1
fluoro	CC(=O)OCC(O)CF	CC(=O)OCC([O])CF + [H]	109.2
nitro	CC(=O)OCC(O)C[N+](=O)[O-]	CC(=O)OCC([O])C[N+](=O)[O-] + [H]	109.2
bromo	CC(=O)OCC(O)CBr	CC(=O)OCC([O])CBr + [H]	109.3
hydroxy	CC(=O)OCC(O)CO	CC(=O)OCC([O])CO + [H]	109.3
methylsulfonyl	CC(=O)OCC(O)CS(C)(=O)=O	CC(=O)OCC([O])CS(C)(=O)=O + [H]	109.5
chloro	CC(=O)OCC(O)CCl	CC(=O)OCC([O])CCl + [H]	109.5
carbamoyl	CC(=O)OCC(O)CC(N)=O	CC(=O)OCC([O])CC(N)=O + [H]	109.9

substituent	molecule	product	bond dissociation enthalpy (kcal/mol)
vinyl	C=Cc1cc2cccc(OC(C)=O)c2[nH]1	C=Cc1cc2cc[c]c(OC(C)=O)c2[nH]1 + [H]	113.3
bromo	CC(=O)Oc1cccc2cc(Br)[nH]c12	CC(=O)Oc1[c]ccc2cc(Br)[nH]c12 + [H]	113.4
formyl	CC(=O)Oc1cccc2cc(C=O)[nH]c12	CC(=O)Oc1[c]ccc2cc(C=O)[nH]c12 + [H]	113.6
carbamoyl	CC(=O)Oc1cccc2cc(C(N)=O)[nH]c12	CC(=O)Oc1[c]ccc2cc(C(N)=O)[nH]c12 + [H]	113.7
nitro	CC(=O)Oc1cccc2cc([N+](=O)[O-])[nH]c12	CC(=O)Oc1[c]ccc2cc([N+](=O)[O-])[nH]c12 + [H]	113.7
ethynyl	C#Cc1cc2cccc(OC(C)=O)c2[nH]1	C#Cc1cc2cc[c]c(OC(C)=O)c2[nH]1 + [H]	113.7
cyano	CC(=O)Oc1cccc2cc(C#N)[nH]c12	CC(=O)Oc1[c]ccc2cc(C#N)[nH]c12 + [H]	113.7
acetyl	CC(=O)Oc1cccc2cc(C(C)=O)[nH]c12	CC(=O)Oc1[c]ccc2cc(C(C)=O)[nH]c12 + [H]	114.2
carboxy	CC(=O)Oc1cccc2cc(C(=O)O)[nH]c12	CC(=O)Oc1[c]ccc2cc(C(=O)O)[nH]c12 + [H]	114.3
methoxycarbonyl	COC(=O)c1cc2cccc(OC(C)=O)c2[nH]1	COC(=O)c1cc2cc[c]c(OC(C)=O)c2[nH]1 + [H]	114.3
aminomethyl	CC(=O)Oc1cccc2cc(CN)[nH]c12	CC(=O)Oc1[c]ccc2cc(CN)[nH]c12 + [H]	114.3
acetamido	CC(=O)Nc1cc2cccc(OC(C)=O)c2[nH]1	CC(=O)Nc1cc2cc[c]c(OC(C)=O)c2[nH]1 + [H]	114.4
methylsulfonyl	CC(=O)Oc1cccc2cc(S(C)(=O)=O)[nH]c12	CC(=O)Oc1[c]ccc2cc(S(C)(=O)=O)[nH]c12 + [H]	114.6
hydroxymethyl	CC(=O)Oc1cccc2cc(CO)[nH]c12	CC(=O)Oc1[c]ccc2cc(CO)[nH]c12 + [H]	114.6
H	CC(=O)Oc1cccc2cc[nH]c12	CC(=O)Oc1[c]ccc2cc[nH]c12 + [H]	114.7
tert-butyl	CC(=O)Oc1cccc2cc(C(C)(C)C)[nH]c12	CC(=O)Oc1[c]ccc2cc(C(C)(C)C)[nH]c12 + [H]	114.8
isopropyl	CC(=O)Oc1cccc2cc(C(C)C)[nH]c12	CC(=O)Oc1[c]ccc2cc(C(C)C)[nH]c12 + [H]	114.8
methylthio	CSc1cc2cccc(OC(C)=O)c2[nH]1	CSc1cc2cc[c]c(OC(C)=O)c2[nH]1 + [H]	114.8
ethyl	CCc1cc2cccc(OC(C)=O)c2[nH]1	CCc1cc2cc[c]c(OC(C)=O)c2[nH]1 + [H]	114.8
cyclopropyl	CC(=O)Oc1cccc2cc(C3CC3)[nH]c12	CC(=O)Oc1[c]ccc2cc(C3CC3)[nH]c12 + [H]	114.8
mercapto	CC(=O)Oc1cccc2cc(S)[nH]c12	CC(=O)Oc1[c]ccc2cc(S)[nH]c12 + [H]	114.8
methyl	CC(=O)Oc1cccc2cc(C)[nH]c12	CC(=O)Oc1[c]ccc2cc(C)[nH]c12 + [H]	114.8
dimethylamino	CC(=O)Oc1cccc2cc(N(C)C)[nH]c12	CC(=O)Oc1[c]ccc2cc(N(C)C)[nH]c12 + [H]	114.9
trifluoromethyl	CC(=O)Oc1cccc2cc(C(F)(F)F)[nH]c12	CC(=O)Oc1[c]ccc2cc(C(F)(F)F)[nH]c12 + [H]	114.9
methoxy	COc1cc2cccc(OC(C)=O)c2[nH]1	COc1cc2cc[c]c(OC(C)=O)c2[nH]1 + [H]	114.9
amino	CC(=O)Oc1cccc2cc(N)[nH]c12	CC(=O)Oc1[c]ccc2cc(N)[nH]c12 + [H]	114.9
acetoxy	CC(=O)Oc1cc2cccc(OC(C)=O)c2[nH]1	CC(=O)Oc1cc2cc[c]c(OC(C)=O)c2[nH]1 + [H]	114.9
fluoro	CC(=O)Oc1cccc2cc(F)[nH]c12	CC(=O)Oc1[c]ccc2cc(F)[nH]c12 + [H]	115.0
chloro	CC(=O)Oc1cccc2cc(Cl)[nH]c12	CC(=O)Oc1[c]ccc2cc(Cl)[nH]c12 + [H]	115.3

### Deprotonation enthalpy

substituent	molecule	product	deprotonation enthalpy (kcal/mol)
nitro	COCSC[N+](=O)[O-]	COCS[CH-][N+](=O)[O-]	344.7
formyl	COCSCC=O	COCS[CH-]C=O	349.4
carboxy	COCSCC(=O)O	COCS[CH-]C(=O)O	352.2
methylsulfonyl	COCSCS(C)(=O)=O	COCS[CH-]S(C)(=O)=O	353.1
acetyl	COCSCC(C)=O	COCS[CH-]C(C)=O	355.0
cyano	COCSCC#N	COCS[CH-]C#N	355.5
methoxycarbonyl	COCSCC(=O)OC	COCS[CH-]C(=O)OC	357.1
carbamoyl	COCSCC(N)=O	COCS[CH-]C(N)=O	360.5